# Conformers, computed (gas phase, atoms numbered as in the SMILES, hydrogens last, ±0.4 kJ/mol)

## C[S@@](=O)CC(=O)/C=C(\O)[N+](=O)[O-]

conformer: shape, energy above the lowest (kJ/mol)
1: C1-S2-C4-C5 -55°; S2-C4-C5-O6 104°; C4-C5-C7-C8 179°; C7-C8-O9-H19 -1°; C7-C8-N10-O11 174°; hydrogen bond O9-H···O6 1.65 Å, 0.0
2: C1-S2-C4-C5 179°; S2-C4-C5-O6 -105°; C4-C5-C7-C8 179°; C7-C8-O9-H19 1°; C7-C8-N10-O11 7°; hydrogen bond O9-H···O6 1.65 Å, 4.5
3: C1-S2-C4-C5 74°; S2-C4-C5-O6 -97°; C4-C5-C7-C8 -178°; C7-C8-O9-H19 0°; C7-C8-N10-O11 178°; hydrogen bond O9-H···O6 1.65 Å, 5.1
4: C1-S2-C4-C5 -174°; S2-C4-C5-O6 122°; C4-C5-C7-C8 180°; C7-C8-O9-H19 0°; C7-C8-N10-O11 -179°; hydrogen bond O9-H···O6 1.66 Å, 8.6
5: C1-S2-C4-C5 77°; S2-C4-C5-O6 -98°; C4-C5-C7-C8 -2°; C7-C8-O9-H19 -178°; C7-C8-N10-O11 -1°; hydrogen bond O9-H···O12 1.88 Å, 19.1

## C(/NNc1nc[nH]n1)=C(/N[C@@]12CCC[C@@H]1CCN2)c1cnccn1

1: C9-C1-N2-N3 176°; C1-N2-N3-C4 -96°; N2-N3-C4-N5 37°; C1-C9-N10-C11 -87°; C9-N10-C11-C12 -179°; hydrogen bond N2-H···N18 2.04 Å, 0.0
2: C9-C1-N2-N3 -159°; C1-N2-N3-C4 88°; N2-N3-C4-N5 159°; C1-C9-N10-C11 103°; C9-N10-C11-C12 60°; hydrogen bond N18-H···N8 2.23 Å, 9.2
3: C9-C1-N2-N3 -162°; C1-N2-N3-C4 93°; N2-N3-C4-N5 160°; C1-C9-N10-C11 113°; C9-N10-C11-C12 180°; hydrogen bond N18-H···N24 2.27 Å, 15.5
4: C9-C1-N2-N3 -19°; C1-N2-N3-C4 -106°; N2-N3-C4-N5 24°; C1-C9-N10-C11 109°; C9-N10-C11-C12 -168°, 18.7
5: C9-C1-N2-N3 -27°; C1-N2-N3-C4 -96°; N2-N3-C4-N5 -158°; C1-C9-N10-C11 115°; C9-N10-C11-C12 77°, 19.2

## C(/NNc1nc[nH]n1)=C(\N[C@@]12CCC[C@@H]1CCN2)c1cnccn1

1: C9-C1-N2-N3 160°; C1-N2-N3-C4 -88°; N2-N3-C4-N5 -162°; C1-C9-N10-C11 88°; C9-N10-C11-C12 180°; hydrogen bond N2-H···N24 2.02 Å, 0.0
2: C9-C1-N2-N3 -147°; C1-N2-N3-C4 43°; N2-N3-C4-N5 -156°; C1-C9-N10-C11 -58°; C9-N10-C11-C12 78°; hydrogen bond N2-H···N24 2.00 Å, 2.0
3: C9-C1-N2-N3 -142°; C1-N2-N3-C4 48°; N2-N3-C4-N5 38°; C1-C9-N10-C11 95°; C9-N10-C11-C12 -179°; hydrogen bond N2-H···N24 2.01 Å, 8.7
4: C9-C1-N2-N3 -162°; C1-N2-N3-C4 -137°; N2-N3-C4-N5 -158°; C1-C9-N10-C11 2°; C9-N10-C11-C12 63°; hydrogen bond N2-H···N24 2.00 Å, 19.6

## C(/NNc1nc[nH]n1)=C(\N[C@@]12CCC[C@H]1CCN2)c1cnccn1

1: C9-C1-N2-N3 159°; C1-N2-N3-C4 -81°; N2-N3-C4-N5 44°; C1-C9-N10-C11 83°; C9-N10-C11-C12 81°; hydrogen bond N2-H···N24 2.02 Å, 0.0
2: C9-C1-N2-N3 -155°; C1-N2-N3-C4 93°; N2-N3-C4-N5 160°; C1-C9-N10-C11 72°; C9-N10-C11-C12 63°; hydrogen bond N2-H···N24 1.99 Å, 7.1
3: C9-C1-N2-N3 -158°; C1-N2-N3-C4 93°; N2-N3-C4-N5 -36°; C1-C9-N10-C11 68°; C9-N10-C11-C12 62°; hydrogen bond N2-H···N24 1.98 Å, 10.3
4: C9-C1-N2-N3 156°; C1-N2-N3-C4 -47°; N2-N3-C4-N5 -35°; C1-C9-N10-C11 56°; C9-N10-C11-C12 58°; hydrogen bond N2-H···N24 2.00 Å, 11.2
5: C9-C1-N2-N3 142°; C1-N2-N3-C4 -89°; N2-N3-C4-N5 -162°; C1-C9-N10-C11 -94°; C9-N10-C11-C12 72°; hydrogen bond N2-H···N24 2.00 Å, 11.5